**Bond lengths and angles (computed, gas phase, atoms numbered as in the SMILES, hydrogens last)**

**CO[C@@H]1CC[C@@H]([S@](C)=O)C1=O**

bond: length (Å)
C1-O2: 1.418
O2-C3: 1.420
C3-C4: 1.513
C4-C5: 1.538
C5-C6: 1.533
C6-S7: 1.828
S7-C8: 1.792
S7=O9: 1.484
C6-C10: 1.527
C10=O11: 1.207
C10-C3: 1.532

angle: value (degrees)
C1-O2-C3: 113.2
O2-C3-C4: 107.9
O2-C3-C10: 106.8
C4-C3-C10: 104.0
C3-C4-C5: 104.1
C4-C5-C6: 104.2
C5-C6-S7: 108.5
C5-C6-C10: 104.6
S7-C6-C10: 110.6
C6-S7-C8: 98.6
C6-S7-O9: 107.1
C8-S7-O9: 106.9
C6-C10-O11: 125.6
C6-C10-C3: 108.5

**CO[C@@H]1CC[C@H]([S@@](C)=O)C1=O**

bond: length (Å)
C1-O2: 1.420
O2-C3: 1.408
C3-C4: 1.516
C4-C5: 1.538
C5-C6: 1.533
C6-S7: 1.822
S7-C8: 1.795
S7=O9: 1.481
C6-C10: 1.531
C10=O11: 1.206
C10-C3: 1.533

angle: value (degrees)
C1-O2-C3: 113.7
O2-C3-C4: 106.9
O2-C3-C10: 109.9
C4-C3-C10: 102.0
C3-C4-C5: 103.5
C4-C5-C6: 104.3
C5-C6-S7: 111.1
C5-C6-C10: 104.8
S7-C6-C10: 112.3
C6-S7-C8: 97.8
C6-S7-O9: 107.1
C8-S7-O9: 106.8
C6-C10-O11: 125.8
C6-C10-C3: 108.0

**O[C@@H](Cc1ccncc1)c1cccs1**

bond: length (Å)
O1-C2: 1.421
C2-C3: 1.531
C3-C4: 1.500
C4:C5: 1.392
C5:C6: 1.389
C6:N7: 1.335
N7:C8: 1.336
C8:C9: 1.389
C2-C10: 1.497
C10:C11: 1.367
C11:C12: 1.422
C12:C13: 1.365
C13:S14: 1.713
C9:C4: 1.392
S14:C10: 1.723

angle: value (degrees)
O1-C2-C3: 105.6
O1-C2-C10: 112.1
C3-C2-C10: 112.8
C2-C3-C4: 111.9
C3-C4-C5: 121.1
C3-C4-C9: 121.7
C5-C4-C9: 117.1
C4-C5-C6: 119.4
C5-C6-N7: 123.8
C6-N7-C8: 116.5
N7-C8-C9: 123.9
C8-C9-C4: 119.3
C2-C10-C11: 127.8
C2-C10-S14: 121.0

**CN(C)C(=O)CC(=O)P(C)C**

bond: length (Å)
C1-N2: 1.448
N2-C3: 1.449
N2-C4: 1.357
C4=O5: 1.224
C4-C6: 1.522
C6-C7: 1.524
C7=O8: 1.215
C7-P9: 1.852
P9-C10: 1.837
P9-C11: 1.829

angle: value (degrees)
C1-N2-C3: 115.3
C1-N2-C4: 124.8
C3-N2-C4: 118.6
N2-C4-O5: 122.6
N2-C4-C6: 117.2
O5-C4-C6: 120.2
C4-C6-C7: 112.9
C6-C7-O8: 120.8
C6-C7-P9: 117.8
O8-C7-P9: 121.2
C7-P9-C10: 100.4
C7-P9-C11: 98.1
C10-P9-C11: 102.2

**CC(=O)[C@@]1(B(O)O)C[C@H]1C#CSC(F)F**

bond: length (Å)
C1-C2: 1.506
C2=O3: 1.212
C2-C4: 1.507
C4-B5: 1.564
B5-O6: 1.365
B5-O7: 1.360
C4-C8: 1.505
C8-C9: 1.503
C9-C10: 1.435
C10#C11: 1.212
C11-S12: 1.681
S12-C13: 1.813
C13-F14: 1.348
C13-F15: 1.346
C9-C4: 1.537

angle: value (degrees)
C1-C2-O3: 122.0
C1-C2-C4: 116.2
O3-C2-C4: 121.8
C2-C4-B5: 118.1
C2-C4-C8: 116.4
C2-C4-C9: 116.4
B5-C4-C8: 116.6
B5-C4-C9: 116.9
C8-C4-C9: 59.2
C4-B5-O6: 123.8
C4-B5-O7: 117.9
O6-B5-O7: 118.3
C4-C8-C9: 61.4
C8-C9-C10: 118.7